# Conformers (calculated, gas phase, atoms numbered as in the SMILES, hydrogens last, ±0.4 kJ/mol)

## CN[C@]1(NC(=O)c2c(Br)nsc2Cl)CCCC[C@H]1C(C)=O

conformer,shape,relative energy (kJ/mol)
1,C1-N2-C3-N4 61°; N2-C3-N4-C5 54°; C3-N4-C5-O6 -1°; N4-C5-C7-C8 -49°; C17-C18-C19-C20 -104°; N2 on C3 axial; N4 on C3 equatorial; C19 on C18 axial; hydrogen bond N2-H···O6 2.25 Å,0.00
2,C1-N2-C3-N4 61°; N2-C3-N4-C5 55°; C3-N4-C5-O6 -8°; N4-C5-C7-C8 -123°; C17-C18-C19-C20 -65°; N2 on C3 axial; N4 on C3 equatorial; C19 on C18 axial; hydrogen bond N2-H···O6 2.20 Å,2.01
3,C1-N2-C3-N4 64°; N2-C3-N4-C5 -90°; C3-N4-C5-O6 -9°; N4-C5-C7-C8 121°; C17-C18-C19-C20 -88°; N2 on C3 equatorial; N4 on C3 axial; C19 on C18 equatorial; hydrogen bond N4-H···O21 2.00 Å,4.41
4,C1-N2-C3-N4 64°; N2-C3-N4-C5 -90°; C3-N4-C5-O6 -7°; N4-C5-C7-C8 65°; C17-C18-C19-C20 -87°; N2 on C3 equatorial; N4 on C3 axial; C19 on C18 equatorial; hydrogen bond N4-H···O21 2.01 Å,4.65
5,C1-N2-C3-N4 -177°; N2-C3-N4-C5 -74°; C3-N4-C5-O6 -15°; N4-C5-C7-C8 123°; C17-C18-C19-C20 -97°; N2 on C3 equatorial; N4 on C3 axial; C19 on C18 equatorial; hydrogen bond N4-H···O21 1.98 Å,20.27

## C[Si](C)(C)NC(=O)Nc1ccc(F)cc1

conformer,shape,relative energy (kJ/mol)
1,C1-Si2-N5-C6 -179°; Si2-N5-C6-O7 0°; N5-C6-N8-C9 179°; C6-N8-C9-C10 -173°,0.00
2,C1-Si2-N5-C6 -62°; Si2-N5-C6-O7 -1°; N5-C6-N8-C9 5°; C6-N8-C9-C10 121°,0.16
3,C1-Si2-N5-C6 175°; Si2-N5-C6-O7 -151°; N5-C6-N8-C9 178°; C6-N8-C9-C10 23°,8.44
4,C1-Si2-N5-C6 -173°; Si2-N5-C6-O7 154°; N5-C6-N8-C9 178°; C6-N8-C9-C10 171°,8.44